Reaction thermochemistry (calculated, isolated molecules, 298.15 K, machine-learned potential, ±0.03 eV)

{"reaction": "O=C(C1CC1)C1CC1 + hydrogen, [H][H] → CC(C)C(=O)C1CC1", "type": "opening of the three-membered ring with hydrogen", "heat_of_reaction_ev": -1.516, "delta_g_ev": -1.192}
{"reaction": "CCNS(=O)(=O)c1cccc(Br)c1 + nitric acid, O[N+](=O)[O-] → CCNS(=O)(=O)c1ccc([N+](=O)[O-])c(Br)c1 + water, O", "type": "nitration of the aromatic ring with nitric acid", "heat_of_reaction_ev": -0.942, "delta_g_ev": -0.878}
{"reaction": "CS(=O)(=O)C1C(=O)OCC1F + chlorine, ClCl → CS(=O)(=O)C1C(=O)OC(Cl)C1F + hydrogen chloride, Cl", "type": "chlorination of a saturated carbon", "heat_of_reaction_ev": -1.113, "delta_g_ev": -1.092}